Geometry, computed (gas phase, Å, at the energy minimum):

36
C9H16F2N2O5S2
C -0.026 1.078 0.887
H -0.810 1.788 0.627
H -3.445 3.305 -0.430
S 2.232 -1.106 1.037
H 2.470 -0.023 -3.060
H 2.241 1.695 -3.420
H 0.920 0.552 -3.681
F 0.610 -3.183 -0.379
H 0.945 1.561 0.793
O -0.204 0.650 2.226
H -3.330 1.675 0.174
C -0.048 -0.183 -0.001
H 3.723 -1.362 2.802
O -2.182 2.835 -2.524
H 2.271 -2.317 3.132
O -2.685 -0.207 0.460
O 0.722 -0.193 -1.160
H -1.314 -1.096 2.296
H 0.213 -1.105 3.191
C -2.395 2.076 -1.606
N -3.020 2.397 -0.454
S -1.765 -0.454 -0.610
H 2.274 -0.542 3.397
H -1.528 0.538 -2.615
C 1.295 1.041 -1.620
O -1.799 -1.674 -1.339
C 2.635 -1.358 2.775
F 0.423 -3.475 1.778
N -1.948 0.738 -1.719
C 1.759 0.800 -3.033
C -0.271 -0.767 2.281
H 0.552 1.841 -1.585
C 0.008 -2.710 0.724
H 2.135 1.304 -0.975
C 0.405 -1.269 1.013
H -1.066 -2.851 0.621
SMILES: CCO[C@]1(S(=O)(=O)NC(N)=O)COC[C@@]1(SC)C(F)F

19
C8H9NS
H 1.142 -2.289 0.791
C -0.262 0.142 -1.084
C -0.063 -0.667 0.045
C -0.832 2.595 -0.008
H -0.727 2.167 0.986
C -0.502 -0.843 2.480
S -1.517 1.386 -1.163
H -1.173 -0.741 3.320
H 2.502 -2.459 -1.260
H 0.401 0.568 -3.075
N 1.521 -0.965 -2.276
H -1.902 -0.154 1.077
H 0.502 -1.187 2.686
H 0.129 2.956 -0.365
C -0.903 -0.539 1.243
C 0.552 -0.053 -2.201
C 0.959 -1.615 -0.034
H -1.538 3.421 0.028
C 1.712 -1.723 -1.192
SMILES: C=Cc1ccncc1SC

13
C4H6N2O
C -0.093 -0.614 -1.413
H 0.610 1.786 0.743
H 0.608 -0.247 2.682
C 0.029 -0.234 -0.035
N -0.308 -0.471 2.317
H -0.861 -1.765 0.913
C 0.384 1.080 -0.032
N -0.130 -1.087 1.056
C 0.201 0.498 -2.129
H -0.818 0.402 2.207
H -0.354 -1.581 -1.804
O 0.497 1.539 -1.319
H 0.237 0.695 -3.184
SMILES: NNc1ccoc1

48
C18H24N6
C -1.311 2.374 1.677
N -0.458 2.119 0.562
C 1.286 -2.308 1.559
H -1.485 1.561 -3.605
H -1.789 -1.761 -0.924
C -1.103 1.843 2.950
H 2.518 -0.824 -2.089
H 1.184 1.771 -1.061
H 2.016 -4.249 2.353
H -0.267 2.249 -2.551
H -3.762 3.236 4.522
H -2.498 3.644 0.440
H 2.037 0.540 -0.110
C -3.076 2.995 3.723
N 0.198 1.063 0.645
C 1.561 -3.285 2.486
H 1.206 -1.426 -3.095
C -1.989 2.159 3.969
C -3.271 3.531 2.455
C -0.551 1.339 -3.084
H -1.187 -0.657 -2.662
H 0.167 0.147 -4.720
C -2.378 3.232 1.432
C 1.515 -2.164 0.085
H 0.349 -0.450 1.948
N 0.717 -1.332 2.297
N 1.773 0.522 -3.478
N 1.150 -2.858 3.714
C 1.557 -0.557 -2.530
H 2.787 -3.915 -0.066
H 2.237 1.301 -3.029
H 2.370 -1.496 -0.042
N 0.634 -1.667 3.591
H -0.249 1.213 3.153
C 0.528 0.968 -4.094
H 2.094 -3.386 -1.603
C -0.888 -2.138 -0.466
H 1.082 -4.222 -0.425
C 1.066 0.840 -0.508
H -1.527 0.469 -1.359
H 0.752 1.804 -4.756
H -1.828 1.755 4.958
C -0.781 0.191 -2.105
C 0.299 -1.543 -0.605
C 1.895 -3.507 -0.540
H -0.986 -3.028 0.143
H -4.108 4.186 2.264
C 0.511 -0.277 -1.420
SMILES: C=C([C@H](C)c1cnn[nH]1)[C@]1(C/N=N/c2ccccc2)CCCNC1

48
C18H24N6
C 1.737 1.508 -1.159
H 1.903 4.591 -1.474
H 0.284 -1.177 1.668
N 2.029 -2.317 1.448
C -0.221 -0.882 -1.211
H -2.269 1.342 1.205
H -0.069 -0.302 -2.123
C 1.604 1.003 1.253
H 2.080 -1.293 -2.236
C 1.056 -0.872 -0.350
H 1.551 0.976 -2.095
H 1.430 0.391 2.125
C -5.501 -0.778 1.451
H 1.896 2.029 1.433
C 0.810 -1.742 0.901
H 1.301 -3.479 -1.210
N -1.116 3.781 -0.895
H 2.702 -1.578 1.603
H -6.399 -1.374 1.528
H -4.209 2.184 2.481
C -5.429 0.462 2.075
H 0.147 -2.568 0.636
H 2.221 -4.300 0.805
N -0.513 2.584 -0.889
C 3.194 1.970 -1.190
H 3.862 1.114 -1.261
C -4.267 1.226 1.985
C -3.261 -0.479 0.628
H -0.485 -1.908 -1.477
C 0.815 2.689 -1.117
C 2.260 -3.027 -0.946
N -0.197 4.674 -1.133
H 3.153 -1.087 -0.867
C 2.201 -1.523 -1.176
C -3.178 0.761 1.263
H -4.432 -2.219 0.246
H 3.443 2.523 -0.286
C 1.001 4.042 -1.274
C -4.410 -1.255 0.734
H 3.373 2.615 -2.049
H 3.008 -3.484 -1.593
C 1.456 0.554 0.004
H -1.034 1.737 -0.676
N -2.200 -1.056 -0.131
H 3.674 -3.325 0.669
N -1.322 -0.250 -0.491
C 2.593 -3.312 0.527
H -6.273 0.831 2.640
SMILES: C=C([C@H](C)c1cnn[nH]1)[C@@]1(C/N=N/c2ccccc2)CCCNC1

48
C18H24N6
H -1.192 1.587 1.844
H 2.101 1.361 1.580
H -0.986 2.229 4.201
C 0.102 -2.076 -3.062
C -0.322 1.473 3.784
H 1.059 -1.814 -0.133
H -1.021 0.774 -5.420
H -1.085 1.292 -0.212
H -0.110 0.733 4.554
H 0.391 -2.882 -2.402
H 2.305 -1.095 0.875
C 3.086 0.734 -0.927
C -0.909 -1.202 -2.679
C 1.401 1.505 0.752
H -0.252 -1.585 3.476
H 1.517 2.158 -1.313
H 3.849 0.569 -0.160
C -0.964 0.801 2.568
C 0.340 -0.863 -5.134
C -0.700 -0.017 -4.758
C -3.043 0.207 4.084
N -4.091 -1.085 2.696
N 2.367 -0.521 -1.101
H 1.783 -0.486 -1.927
C 0.610 0.190 0.584
N -2.960 -0.649 2.128
H 0.728 2.316 1.042
C 1.593 -0.885 0.074
C 2.192 1.891 -0.496
N -1.605 -1.452 -1.445
H 3.607 0.966 -1.855
C 0.737 -1.891 -4.285
H 2.796 2.775 -0.285
H -2.882 0.732 5.007
C -1.329 -0.182 -3.530
C -2.263 0.161 2.954
H -2.677 -0.947 1.200
N -1.443 -0.716 -0.456
N -4.149 -0.564 3.889
H 0.614 1.952 3.506
H 1.538 -2.556 -4.575
C -0.013 -0.201 1.915
H -2.140 0.467 -3.229
H 0.903 -2.106 2.143
H 0.828 -0.729 -6.088
C -0.494 0.412 -0.472
C 0.237 -1.355 2.538
H -0.054 0.576 -1.452
SMILES: C=C([C@H](C)c1cnn[nH]1)[C@@]1(C/N=N\c2ccccc2)CCCNC1